## Bond lengths and angles (computed, gas phase, atoms numbered as in the SMILES, hydrogens last)

### CC(C)[C@@H]1CC[C@@H](CC#N)CC1

bond: length (Å)
- C1-C2: 1.527
- C2-C3: 1.526
- C2-C4: 1.536
- C4-C5: 1.530
- C5-C6: 1.525
- C6-C7: 1.523
- C7-C8: 1.531
- C8-C9: 1.463
- C9#N10: 1.156
- C7-C11: 1.522
- C11-C12: 1.524
- C12-C4: 1.530

angle: value (degrees)
- C1-C2-C3: 108.9
- C1-C2-C4: 111.8
- C3-C2-C4: 112.1
- C2-C4-C5: 112.1
- C2-C4-C12: 112.0
- C5-C4-C12: 109.3
- C4-C5-C6: 112.5
- C5-C6-C7: 111.7
- C6-C7-C8: 110.2
- C6-C7-C11: 109.7
- C8-C7-C11: 111.8
- C7-C8-C9: 112.2
- C8-C9-N10: 178.2
- C7-C11-C12: 111.6

### CC(C)[C@@H]1CC[C@H](CCl)CC1

bond: length (Å)
- C1-C2: 1.527
- C2-C3: 1.527
- C2-C4: 1.544
- C4-C5: 1.536
- C5-C6: 1.527
- C6-C7: 1.527
- C7-C8: 1.515
- C8-Cl9: 1.791
- C7-C10: 1.523
- C10-C11: 1.528
- C11-C4: 1.537

angle: value (degrees)
- C1-C2-C3: 108.8
- C1-C2-C4: 110.4
- C3-C2-C4: 116.7
- C2-C4-C5: 114.4
- C2-C4-C11: 115.4
- C5-C4-C11: 110.5
- C4-C5-C6: 115.5
- C5-C6-C7: 111.0
- C6-C7-C8: 109.2
- C6-C7-C10: 109.6
- C8-C7-C10: 112.3
- C7-C8-Cl9: 112.4
- C7-C10-C11: 111.6
- C10-C11-C4: 115.0